Isomers, computed (gas phase, 298.15 K):

C9H15F2N7O2S (±1.3 kJ/mol)

isomer: ΔH relative to the lowest isomer listed (kJ/mol)
CCOc1nnnn1C(=O)N[C@H]1CS[C@@H](NNC(F)F)C1: 0
CCOc1nnnn1C(=O)N[C@H]1CS[C@H](NNC(F)F)C1: 5

C11H13NO2Si (±1 kJ/mol)

O=[N+]([O-])c1ccc(/C=C/[C@H]2C[C@@H]2[SiH3])cc1: 0
O=[N+]([O-])c1ccc(/C=C\[C@H]2C[C@@H]2[SiH3])cc1: 7
O=[N+]([O-])c1ccc(/C=C\[C@H]2C[C@H]2[SiH3])cc1: 11
O=[N+]([O-])c1ccc(/C=C/[C@H]2C[C@H]2[SiH3])cc1: 9

C6H8FNO2 (±0.8 kJ/mol)

C=CO[C@H](F)/C=C\C(N)=O: 5
C=CO[C@H](F)/C=C/C(N)=O: 0

C14H10F3N3O4 (±4 kJ/mol)

C#C[C@]12OC[C@@H](/C=C/c3ccno3)[C@]1(N)O[C@]2(C#N)OC(F)(F)F: 643
NC(=O)O/N=C/C(=O)c1c(N)c(OC(F)(F)F)cc2ccccc12: 0